Distorted molecules: computed positions (Å), displacements from the relaxed shape (Å), forces (eV/Å, ±0.009) and work on the way back, half of force times distance (eV); atoms in the order of the SMILES, hydrogens last

# COCc1ccccn1

{"atoms": ["C", "O", "C", "C", "C", "C", "C", "C", "N", "H", "H", "H", "H", "H", "H", "H", "H", "H"],
 "positions": [[0.743, -3.071, -1.11], [0.733, -1.574, -0.775], [-0.342, -1.296, -0.143], [-0.07, 0.291, 0.341], [0.553, 1.075, -0.374], [0.625, 2.368, -0.089], [-0.081, 3.117, 0.717], [-1.308, 2.047, 1.388], [-1.12, 0.822, 1.087], [0.807, -3.651, -0.245], [-0.213, -3.399, -1.506], [1.528, -3.255, -1.626], [-1.318, -1.503, -0.48], [-0.388, -1.8, 1.12], [1.443, 0.706, -0.912], [1.385, 3.051, -0.477], [-0.389, 3.915, 1.133], [-1.959, 2.287, 1.812]],
 "displacements": [[0.088, -0.024, -0.1], [0.038, 0.081, 0.02], [0.014, -0.057, -0.182], [0.225, 0.044, 0.087], [-0.147, 0.039, -0.063], [-0.058, -0.033, -0.032], [0.241, 0.194, -0.029], [-0.037, -0.001, 0.126], [0.148, 0.087, 0.058], [0.059, -0.058, -0.178], [0.066, -0.056, -0.011], [0.037, 0.045, 0.03], [0.009, -0.011, -0.077], [-0.088, -0.06, 0.108], [-0.014, 0.127, 0.016], [-0.056, 0.006, 0.001], [-0.013, -0.062, 0.163], [0.113, -0.129, -0.078]],
 "forces": [[-4.872, 3.36, 3.017], [2.998, -4.987, -3.521], [-0.431, 3.629, 9.225], [-8.819, -6.527, 2.58], [7.602, 0.69, -4.926], [2.658, 7.188, -0.444], [-5.427, -8.82, 1.819], [21.402, -4.643, -13.705], [-1.128, -2.06, 1.285], [0.314, -0.394, 2.072], [0.022, 0.508, -0.781], [4.843, -0.878, -3.963], [-1.101, 0.083, -1.125], [0.097, 0.73, -3.251], [-0.955, -0.073, -0.564], [0.514, -0.95, -0.947], [-0.361, 6.522, 1.858], [-17.355, 6.622, 11.373]],
 "work": [[0.406], [0.18], [0.946], [1.024], [0.39], [0.189], [1.536], [1.257], [0.136], [0.164], [0.009], [-0.01], [-0.038], [0.202], [0.002], [0.018], [0.048], [1.851]]}

Sum of the work: 8.309 eV. Energy above the relaxed shape: 8.646 eV

# C[Si](C)(C)c1cccc(C(F)(F)F)c1

{"atoms": ["C", "Si", "C", "C", "C", "C", "C", "C", "C", "C", "F", "F", "F", "C", "H", "H", "H", "H", "H", "H", "H", "H", "H", "H", "H", "H", "H"],
 "positions": [[2.781, -1.424, -0.083], [0.989, -1.34, 0.427], [0.843, -1.353, 2.288], [0.042, -2.782, -0.288], [0.239, 0.255, -0.222], [0.872, 1.206, -0.939], [0.402, 2.362, -1.433], [-0.935, 2.634, -1.179], [-1.685, 1.719, -0.449], [-3.118, 2.024, -0.124], [-3.853, 0.914, -0.001], [-3.695, 2.783, -1.062], [-3.23, 2.692, 1.035], [-1.108, 0.548, 0.025], [2.89, -1.427, -1.169], [3.351, -0.582, 0.312], [3.239, -2.338, 0.298], [-0.199, -1.291, 2.602], [1.264, -2.269, 2.706], [1.373, -0.507, 2.727], [0.451, -3.729, 0.069], [0.091, -2.783, -1.377], [-1.009, -2.746, -0.002], [2.022, 0.994, -1.174], [0.994, 3.064, -2.002], [-1.394, 3.54, -1.548], [-1.723, -0.145, 0.587]],
 "displacements": [[0.0, 0.0, 0.0], [0.0, 0.0, 0.0], [0.0, 0.0, 0.0], [0.0, 0.0, 0.0], [0.0, 0.0, 0.0], [-0.105, 0.02, 0.021], [0.0, 0.0, 0.0], [0.0, 0.0, 0.0], [0.0, 0.0, 0.0], [0.0, 0.0, 0.0], [0.0, 0.0, 0.0], [0.0, 0.0, 0.0], [0.0, 0.0, 0.0], [0.0, 0.0, 0.0], [0.0, 0.0, 0.0], [0.0, 0.0, 0.0], [0.0, 0.0, 0.0], [0.0, 0.0, 0.0], [0.0, 0.0, 0.0], [0.0, 0.0, 0.0], [0.0, 0.0, 0.0], [0.0, 0.0, 0.0], [0.0, 0.0, 0.0], [0.0, 0.0, 0.0], [0.0, 0.0, 0.0], [0.0, 0.0, 0.0], [0.0, 0.0, 0.0]],
 "forces": [[-0.01, 0.032, -0.024], [0.116, 0.006, -0.039], [0.01, 0.017, -0.023], [0.018, 0.026, -0.011], [-1.778, -0.821, 0.982], [6.44, -1.277, -1.252], [-1.709, 1.635, -0.386], [-0.261, 0.361, -0.121], [-0.061, 0.019, 0.0], [0.041, 0.002, -0.027], [-0.011, -0.013, 0.004], [-0.001, 0.002, 0.0], [-0.01, 0.009, 0.019], [-0.334, -0.305, 0.277], [-0.002, 0.007, 0.026], [-0.01, -0.003, -0.009], [0.004, -0.034, 0.011], [-0.02, 0.003, 0.014], [-0.009, 0.009, -0.017], [0.0, -0.003, 0.004], [0.0, 0.008, 0.009], [0.002, 0.002, -0.003], [-0.029, 0.001, 0.004], [-2.387, 0.455, 0.482], [0.113, -0.175, 0.058], [-0.059, 0.003, 0.023], [-0.056, 0.032, 0.0]],
 "work": [[0.0], [0.0], [0.0], [0.0], [0.0], [0.364], [0.0], [0.0], [0.0], [0.0], [0.0], [0.0], [0.0], [0.0], [0.0], [0.0], [0.0], [0.0], [0.0], [0.0], [0.0], [0.0], [0.0], [0.0], [0.0], [0.0], [0.0]]}

Sum of the work: 0.364 eV. Energy above the relaxed shape: 0.383 eV